A distorted molecule: calculated positions (bohr) and forces (hartree/bohr, ±0.00018); atoms in the order of the SMILES, hydrogens last

C#CCCO/C=C\CC=C

Energy above the relaxed shape: 0.2321 hartree

| atom | x (bohr) | y (bohr) | z (bohr) | Fx (hartree/bohr) | Fy (hartree/bohr) | Fz (hartree/bohr) |
| --- | --- | --- | --- | --- | --- | --- |
| C1 | -2.354 | 4.451 | -7.650 | 0.0567 | -0.2411 | 0.3488 |
| C2 | -1.925 | 3.100 | -5.736 | -0.0100 | 0.0511 | -0.0447 |
| C3 | -1.344 | 1.631 | -3.373 | 0.0606 | -0.0755 | -0.1823 |
| C4 | 1.607 | 0.714 | -3.377 | -0.0227 | 0.1184 | -0.1823 |
| O5 | 2.145 | -0.574 | -1.526 | 0.0476 | -0.0832 | 0.1652 |
| C6 | 2.511 | 0.742 | 0.751 | -0.0179 | -0.0459 | 0.0321 |
| C7 | 2.308 | -0.648 | 3.027 | -0.0048 | 0.1810 | -0.0311 |
| C8 | 1.358 | -3.032 | 3.381 | 0.0223 | -0.1286 | 0.0077 |
| C9 | -1.139 | -3.647 | 4.535 | 0.0055 | 0.1829 | -0.0291 |
| C10 | -2.691 | -1.663 | 5.173 | -0.0480 | -0.2637 | 0.0432 |
| H11 | -2.525 | 5.346 | -8.956 | -0.0384 | 0.1858 | -0.2735 |
| H12 | -1.501 | 2.458 | -1.825 | -0.0295 | 0.0763 | 0.1358 |
| H13 | -2.256 | -0.130 | -3.640 | -0.0207 | -0.0154 | 0.0132 |
| H14 | 2.221 | -0.435 | -5.197 | -0.0229 | 0.0267 | 0.0287 |
| H15 | 2.737 | 2.617 | -3.510 | -0.0132 | -0.0274 | 0.0001 |
| H16 | 2.722 | 2.830 | 0.486 | 0.0051 | -0.0231 | 0.0080 |
| H17 | 2.151 | 0.852 | 4.654 | 0.0124 | -0.0354 | -0.0245 |
| H18 | 1.461 | -4.104 | 1.564 | 0.0038 | 0.0044 | 0.0119 |
| H19 | 2.828 | -3.956 | 4.688 | -0.0173 | -0.0001 | -0.0176 |
| H20 | -1.553 | -5.119 | 5.474 | -0.0204 | -0.1252 | 0.0486 |
| H21 | -4.587 | -2.212 | 5.856 | 0.0147 | 0.0076 | 0.0056 |
| H22 | -2.462 | -0.061 | 4.749 | 0.0371 | 0.2302 | -0.0638 |